Calculated heats of reaction (gas phase, 298.15 K, machine-learned potential, ±0.5 kcal/mol)

reaction: heat of reaction (kcal/mol) | Gibbs energy of reaction (kcal/mol) | log10 K
- Brc1ccc(Br)o1 + hydrogen chloride, Cl → Clc1ccc(Br)o1 + hydrogen bromide, Br: 0.8 | 0.4 | -0.3